Computed isomers (gas phase, 298.15 K):

C13H13N (±0.2 kcal/mol):

| isomer | relative enthalpy (kcal/mol) |
| --- | --- |
| N#Cc1ccc([C@H]2[C@@H]3CCC[C@@H]32)cc1 | 0.0 |
| N#Cc1ccc([C@@H]2[C@@H]3CCC[C@@H]32)cc1 | 2.1 |

C9H9ClF2N2 (±0.6 kcal/mol):

| isomer | relative enthalpy (kcal/mol) |
| --- | --- |
| FC(F)[C@@H]1CCCc2c(Cl)ncnc21 | 0.0 |
| N#CC#C[C@@]1(Cl)CCC[C@]1(N)C(F)F | 51.6 |

C15H19N3O2 (±0.3 kcal/mol):

| isomer | relative enthalpy (kcal/mol) |
| --- | --- |
| c1cc(/N=N/[C@@]23CCO[C@@H]2O[C@@H]2CCC[C@H]2C3)ccn1 | 0.0 |
| c1cc(/N=N/[C@@]23CCO[C@H]2O[C@H]2CCC[C@H]2C3)ccn1 | 6.6 |
| c1cc(/N=N/[C@@]23CCO[C@H]2O[C@@H]2CCC[C@@H]2C3)ccn1 | 8.2 |
| c1cc(/N=N/[C@@]23CCO[C@H]2O[C@@H]2CCC[C@H]2C3)ccn1 | 11.3 |

C11H18N2O (±0.2 kcal/mol):

| isomer | relative enthalpy (kcal/mol) |
| --- | --- |
| N#C[C@@]12CC[C@@H](CO)CC[C@@H]1CCN2 | 0.0 |
| N#C[C@@]12CC[C@@H](CO)CC[C@H]1CCN2 | 0.7 |
| N#C[C@@]12CC[C@H](CO)CC[C@H]1CCN2 | 0.9 |
| N#C[C@@]12CC[C@H](CO)CC[C@@H]1CCN2 | 1.8 |

C13H13NO (±0.2 kcal/mol):

| isomer | relative enthalpy (kcal/mol) |
| --- | --- |
| CC#C[C@@H](C=O)/C=C/c1ccc(N)cc1 | 0.0 |
| CC#C[C@@H](C=O)/C=C\c1ccc(N)cc1 | 2.0 |

C16H21N3O4S (±0.3 kcal/mol):

| isomer | relative enthalpy (kcal/mol) |
| --- | --- |
| CC(=O)c1cnc(C(=O)[C@@]2(N(C)C)CS[C@H](O)[C@@H]3OCC[C@@H]32)cn1 | 0.0 |
| CC(=O)c1cnc(C(=O)[C@@]2(N(C)C)CS[C@@H](O)[C@@H]3OCC[C@@H]32)cn1 | 1.6 |
| CC(=O)c1cnc(C(=O)[C@@]2(N(C)C)CS[C@@H](O)[C@H]3OCC[C@@H]32)cn1 | 3.2 |
| CC(=O)c1cnc(C(=O)[C@@]2(N(C)C)CS[C@@H](O)[C@@H]3OCC[C@H]32)cn1 | 4.1 |

C11H16O (±0.2 kcal/mol):

| isomer | relative enthalpy (kcal/mol) |
| --- | --- |
| CC[C@H]1C=C[C@@H](CC(C)=O)C=C1 | 0.0 |
| CC[C@H]1C=C[C@H](CC(C)=O)C=C1 | 0.2 |

C14H14N5OP (±0.9 kcal/mol):

| isomer | relative enthalpy (kcal/mol) |
| --- | --- |
| CP(C)c1ccc2ncc(NC(=O)c3cc[nH]n3)cc2n1 | 0.0 |
| CP(C)c1c(NC(=O)c2ccc[nH]2)ccc2ncnnc12 | 14.5 |